## Electron affinities of radicals (computed, isolated molecules, 298.15 K, machine-learned potential, ±0.6 kcal/mol)

radical,anion,electron affinity (kcal/mol)
C=CC(OCC=C[S])c1ccccc1,C=CC(OCC=C[S-])c1ccccc1,58.9
C=CC(OCC=C[S])c1cccs1,C=CC(OCC=C[S-])c1cccs1,60.6